Enthalpies of isomers (computed, gas phase, 298.15 K):

C4H9NOS (±0.3 kcal/mol):

| isomer | enthalpy above the lowest of these (kcal/mol) |
| --- | --- |
| CC/N=C/[S@](C)=O | 30.6 |
| C[S@](=O)/C=C/CN | 29.9 |
| COC/C=N/CS | 27.6 |
| NCCO/C=C\S | 22.1 |
| COC/N=C/SC | 20.8 |
| NCCC(=O)CS | 0.0 |

C3H8N2O2 (±0.17 kcal/mol):

| isomer | enthalpy above the lowest of these (kcal/mol) |
| --- | --- |
| N/C(CCO)=N/O | 5.0 |
| N/C(CCO)=N\O | 0.0 |

C17H27N3O2S (±1 kcal/mol):

| isomer | enthalpy above the lowest of these (kcal/mol) |
| --- | --- |
| CCC[C@H](CCN)CO[C@@]1(C#Cc2cnsc2)NCC[C@H]1OC | 45.1 |
| COc1cncc(CO)c1N(C)[C@H]1CCCCS[C@H]2CNC[C@H]12 | 17.8 |
| c1nsnc1O[C@H]1CCC[C@@H]2[C@H]3CCCCO[C@@H]3CN[C@H]2CC1 | 0.0 |

C3H9NOS2 (±0.17 kcal/mol):

| isomer | enthalpy above the lowest of these (kcal/mol) |
| --- | --- |
| C[S@](=O)[C@H](N)CS | 0.7 |
| C[S@](=O)[C@@H](N)CS | 0.0 |

C8H16N2O (±0.5 kcal/mol):

| isomer | enthalpy above the lowest of these (kcal/mol) |
| --- | --- |
| O/N=C/[C@H]1CCCCCNC1 | 66.3 |
| NC[C@@H]1CC[C@@H](C(N)=O)CC1 | 0.0 |

C8H10O2 (±0.2 kcal/mol):

| isomer | enthalpy above the lowest of these (kcal/mol) |
| --- | --- |
| CO/C=C/C=C\C=C/C=O | 2.5 |
| CO/C=C/C=C\C=C\C=O | 1.1 |
| CO/C=C/C=C/C=C\C=O | 0.9 |
| CO/C=C/C=C/C=C/C=O | 0.0 |